Conformers, computed (gas phase, atoms numbered as in the SMILES, hydrogens last, ±0.004 eV):

**COP(OC)OCc1ccco1**

| conformer | shape | relative energy (eV) |
| --- | --- | --- |
| 1 | C1-O2-P3-O4 179°; O2-P3-O4-C5 -75°; O2-P3-O6-C7 -49°; P3-O6-C7-C8 141°; O6-C7-C8-C9 107° | 0.000 |
| 2 | C1-O2-P3-O4 -175°; O2-P3-O4-C5 73°; O2-P3-O6-C7 53°; P3-O6-C7-C8 -154°; O6-C7-C8-C9 106° | 0.032 |
| 3 | C1-O2-P3-O4 177°; O2-P3-O4-C5 -48°; O2-P3-O6-C7 -173°; P3-O6-C7-C8 175°; O6-C7-C8-C9 -104° | 0.040 |
| 4 | C1-O2-P3-O4 -87°; O2-P3-O4-C5 -53°; O2-P3-O6-C7 -72°; P3-O6-C7-C8 -172°; O6-C7-C8-C9 103° | 0.048 |
| 5 | C1-O2-P3-O4 46°; O2-P3-O4-C5 -179°; O2-P3-O6-C7 -88°; P3-O6-C7-C8 -166°; O6-C7-C8-C9 -1° | 0.057 |

**C#CCOS(=O)(=O)O**

| conformer | shape | relative energy (eV) |
| --- | --- | --- |
| 1 | C2-C3-O4-S5 176°; C3-O4-S5-O6 38°; O4-S5-O8-H12 -82° | 0.000 |
| 2 | C2-C3-O4-S5 177°; C3-O4-S5-O6 -68°; O4-S5-O8-H12 86° | 0.062 |

**C=CCCOS(=O)(=O)O**

| conformer | shape | relative energy (eV) |
| --- | --- | --- |
| 1 | C1-C2-C3-C4 110°; C2-C3-C4-O5 -68°; C3-C4-O5-S6 128°; C4-O5-S6-O7 48°; O5-S6-O9-H17 -59° | 0.000 |
| 2 | C1-C2-C3-C4 -116°; C2-C3-C4-O5 -63°; C3-C4-O5-S6 177°; C4-O5-S6-O7 40°; O5-S6-O9-H17 -83° | 0.005 |
| 3 | C1-C2-C3-C4 112°; C2-C3-C4-O5 179°; C3-C4-O5-S6 -96°; C4-O5-S6-O7 173°; O5-S6-O9-H17 -80° | 0.017 |
| 4 | C1-C2-C3-C4 113°; C2-C3-C4-O5 173°; C3-C4-O5-S6 96°; C4-O5-S6-O7 -173°; O5-S6-O9-H17 82° | 0.020 |
| 5 | C1-C2-C3-C4 120°; C2-C3-C4-O5 -66°; C3-C4-O5-S6 172°; C4-O5-S6-O7 -175°; O5-S6-O9-H17 85° | 0.021 |

**C=CCOS(=O)(=O)O**

| conformer | shape | relative energy (eV) |
| --- | --- | --- |
| 1 | C1-C2-C3-O4 -117°; C2-C3-O4-S5 72°; C3-O4-S5-O6 32°; O4-S5-O8-H14 77° | 0.000 |
| 2 | C1-C2-C3-O4 -122°; C2-C3-O4-S5 180°; C3-O4-S5-O6 39°; O4-S5-O8-H14 -82° | 0.015 |
| 3 | C1-C2-C3-O4 -1°; C2-C3-O4-S5 -176°; C3-O4-S5-O6 -39°; O4-S5-O8-H14 84° | 0.020 |
| 4 | C1-C2-C3-O4 119°; C2-C3-O4-S5 175°; C3-O4-S5-O6 174°; O4-S5-O8-H14 -84° | 0.021 |
| 5 | C1-C2-C3-O4 123°; C2-C3-O4-S5 175°; C3-O4-S5-O6 69°; O4-S5-O8-H14 -86° | 0.073 |

**CC#CCOS(=O)(=O)O**

| conformer | shape | relative energy (eV) |
| --- | --- | --- |
| 1 | C3-C4-O5-S6 65°; C4-O5-S6-O7 31°; O5-S6-O9-H15 64° | 0.000 |
| 2 | C3-C4-O5-S6 -65°; C4-O5-S6-O7 -165°; O5-S6-O9-H15 -63° | 0.003 |
| 3 | C3-C4-O5-S6 -178°; C4-O5-S6-O7 -174°; O5-S6-O9-H15 83° | 0.053 |
| 4 | C3-C4-O5-S6 -176°; C4-O5-S6-O7 -174°; O5-S6-O9-H15 83° | 0.053 |
| 5 | C3-C4-O5-S6 93°; C4-O5-S6-O7 175°; O5-S6-O9-H15 -76° | 0.059 |

**CC(=O)COS(=O)(=O)O**

| conformer | shape | relative energy (eV) |
| --- | --- | --- |
| 1 | C1-C2-C4-O5 -169°; C2-C4-O5-S6 -74°; C4-O5-S6-O7 -148°; O5-S6-O9-H15 -52°; hydrogen bond O9-H···O3 1.76 Å | 0.000 |
| 2 | C1-C2-C4-O5 -177°; C2-C4-O5-S6 -71°; C4-O5-S6-O7 -15°; O5-S6-O9-H15 -52°; hydrogen bond O9-H···O3 1.77 Å | 0.001 |
| 3 | C1-C2-C4-O5 -161°; C2-C4-O5-S6 -96°; C4-O5-S6-O7 -179°; O5-S6-O9-H15 21°; hydrogen bond O9-H···O3 1.80 Å | 0.118 |
| 4 | C1-C2-C4-O5 3°; C2-C4-O5-S6 94°; C4-O5-S6-O7 -38°; O5-S6-O9-H15 83° | 0.204 |